## Tautomeric equilibria (calculated, gas phase, 298.15 K, machine-learned potential, ±0.02 eV)

tautomer A,tautomer B,ΔH (A to B) (eV),ΔG (A to B) (eV),B at equilibrium (%)
CC(=O)CNS(=O)(=O)CN,C=C(O)CNS(=O)(=O)CN,0.481,0.532,<1